## Computed isomers (isolated molecules, 298.15 K, ±0.3 kcal/mol)

### C21H30O2

{"isomer": "c1ccc(CCC[C@@H]2CC[C@@]34CCCO[C@@H]3COC[C@@H]4C2)cc1", "relative_enthalpy_kcal_per_mol": 0.0}
{"isomer": "c1ccc(CCC[C@@H]2CC[C@@]34CCCO[C@@H]3COC[C@H]4C2)cc1", "relative_enthalpy_kcal_per_mol": 2.1}
{"isomer": "c1ccc(CCC[C@@H]2CC[C@@]34CCCO[C@H]3COC[C@@H]4C2)cc1", "relative_enthalpy_kcal_per_mol": 12.8}
{"isomer": "c1ccc(CCC[C@@H]2CC[C@]34CCCO[C@@H]3COC[C@H]4C2)cc1", "relative_enthalpy_kcal_per_mol": 14.7}

### C14H23NO2S

{"isomer": "C=C[C@@H]1NCC[C@@H](C(C)=O)C[C@@H]2CSC[C@H](O)[C@@H]21", "relative_enthalpy_kcal_per_mol": 0.0}
{"isomer": "C=C[C@@H]1NCC[C@@H](C(C)=O)C[C@H]2CSC[C@H](O)[C@H]21", "relative_enthalpy_kcal_per_mol": 0.2}
{"isomer": "C=C[C@@H]1NCC[C@@H](C(C)=O)C[C@H]2CSC[C@@H](O)[C@@H]21", "relative_enthalpy_kcal_per_mol": 2.3}
{"isomer": "C=C[C@@H]1NCC[C@@H](C(C)=O)C[C@@H]2CSC[C@H](O)[C@H]21", "relative_enthalpy_kcal_per_mol": 3.4}

### C7H9NO4

{"isomer": "N#C[C@@H](CCC(=O)O)CC(=O)O", "relative_enthalpy_kcal_per_mol": 0.0}
{"isomer": "O=C(O)/C=N/OC(=O)CC1CC1", "relative_enthalpy_kcal_per_mol": 69.8}